Vibrations, computed (isolated molecules, harmonic)

O=C(Oc1cccc2c1CSCC2)c1ccccc1, C16H14O2S

Harmonic vibrations (cm^-1): 24, 30, 54, 66, 82, 114, 154, 172, 228, 261, 273, 286, 320, 344, 410, 424, 436, 452, 481, 508, 549, 572, 591, 624, 661, 695, 698, 711, 718, 733, 776, 792, 815, 834, 864, 868, 875, 893, 926, 960, 967, 987, 1002, 1016, 1017, 1020, 1044, 1050, 1090, 1097, 1116, 1167, 1176, 1177, 1195, 1204, 1214, 1217, 1256, 1260, 1293, 1298, 1327, 1334, 1337, 1350, 1380, 1465, 1472, 1478, 1485, 1492, 1512, 1530, 1628, 1633, 1652, 1656, 1792, 3028, 3039, 3045, 3071, 3104, 3116, 3173, 3185, 3196, 3198, 3205, 3212, 3214, 3222
Zero-point energy: 686 kJ/mol
Entropy at 298.15 K (vibrations below 60 cm^-1 counted as 60): 532.4 J/(mol K)
Rotational constants (GHz): 0.686, 0.194, 0.168

O=C(Oc1cccc2cc[nH]c12)[C@@]1(NO)Cc2ncnnc2C1, C15H13N5O3

Harmonic vibrations (cm^-1): 26, 31, 40, 67, 82, 110, 138, 150, 192, 209, 224, 240, 256, 280, 302, 314, 344, 356, 374, 391, 481, 503, 511, 518, 534, 551, 562, 588, 603, 616, 642, 647, 690, 733, 748, 753, 757, 777, 792, 811, 853, 864, 873, 877, 903, 910, 919, 940, 948, 968, 971, 998, 1013, 1048, 1065, 1073, 1085, 1090, 1132, 1146, 1182, 1187, 1203, 1219, 1241, 1244, 1259, 1264, 1306, 1309, 1319, 1331, 1372, 1378, 1380, 1405, 1437, 1461, 1468, 1483, 1485, 1514, 1538, 1558, 1594, 1622, 1631, 1685, 1826, 3056, 3080, 3116, 3142, 3188, 3201, 3211, 3212, 3252, 3271, 3482, 3608, 3833
Zero-point energy: 719 kJ/mol
Entropy at 298.15 K (vibrations below 60 cm^-1 counted as 60): 574.2 J/(mol K)
Rotational constants (GHz): 0.797, 0.132, 0.121

O=C(Oc1cccc2cnnnc12)c1c[nH]nc1Cl, C11H6ClN5O2

Harmonic vibrations (cm^-1): 19, 29, 53, 75, 111, 154, 168, 187, 250, 260, 275, 301, 330, 406, 450, 461, 493, 509, 547, 555, 560, 577, 629, 654, 672, 687, 748, 764, 782, 819, 822, 860, 865, 870, 928, 946, 951, 964, 998, 1048, 1067, 1078, 1123, 1170, 1184, 1206, 1218, 1257, 1278, 1319, 1366, 1376, 1396, 1418, 1432, 1470, 1501, 1511, 1585, 1594, 1635, 1668, 1800, 3167, 3191, 3206, 3217, 3280, 3680
Zero-point energy: 438 kJ/mol
Entropy at 298.15 K (vibrations below 60 cm^-1 counted as 60): 511.4 J/(mol K)
Rotational constants (GHz): 0.703, 0.211, 0.193

O=C(Oc1cccc2conc12)[C@@]12NCCCCC[C@@H]1N2, C15H17N3O3

Harmonic vibrations (cm^-1): 17, 28, 48, 73, 94, 131, 183, 193, 213, 222, 227, 247, 285, 300, 320, 334, 356, 421, 431, 452, 491, 518, 540, 544, 548, 563, 606, 610, 614, 693, 716, 746, 750, 764, 771, 801, 820, 838, 853, 868, 891, 905, 917, 928, 940, 944, 969, 979, 1016, 1026, 1043, 1053, 1062, 1085, 1108, 1120, 1140, 1153, 1174, 1177, 1189, 1195, 1228, 1248, 1260, 1283, 1287, 1295, 1310, 1326, 1346, 1356, 1379, 1386, 1395, 1404, 1417, 1418, 1450, 1470, 1484, 1491, 1493, 1498, 1505, 1506, 1513, 1588, 1599, 1697, 1798, 3006, 3023, 3028, 3032, 3051, 3062, 3074, 3078, 3082, 3112, 3146, 3196, 3208, 3217, 3277, 3496, 3560
Zero-point energy: 815 kJ/mol
Entropy at 298.15 K (vibrations below 60 cm^-1 counted as 60): 550.6 J/(mol K)
Rotational constants (GHz): 0.616, 0.210, 0.183

O=C(Oc1cccc2conc12)[C@@]12NCCCCC[C@H]1N2, C15H17N3O3

Harmonic vibrations (cm^-1): 26, 44, 55, 74, 101, 146, 184, 191, 218, 224, 253, 279, 285, 313, 316, 330, 356, 408, 432, 457, 489, 495, 526, 537, 547, 567, 589, 608, 612, 703, 728, 750, 750, 772, 785, 821, 832, 843, 859, 870, 872, 886, 919, 928, 942, 944, 960, 980, 1004, 1018, 1030, 1044, 1071, 1095, 1098, 1121, 1134, 1154, 1172, 1180, 1190, 1206, 1236, 1242, 1260, 1278, 1290, 1294, 1310, 1328, 1355, 1361, 1363, 1371, 1385, 1388, 1406, 1417, 1449, 1474, 1487, 1492, 1497, 1500, 1510, 1514, 1521, 1586, 1599, 1696, 1802, 3018, 3021, 3034, 3044, 3049, 3075, 3077, 3082, 3087, 3126, 3162, 3196, 3207, 3217, 3277, 3509, 3524
Zero-point energy: 816 kJ/mol
Entropy at 298.15 K (vibrations below 60 cm^-1 counted as 60): 546.9 J/(mol K)
Rotational constants (GHz): 0.590, 0.235, 0.203